**Enthalpies of homolysis, calculated (isolated molecules, 298.15 K, machine-learned potential, ±0.5 kcal/mol)**

COC(=O)c1cccc(S)n1

| bond | radicals formed | enthalpy of homolysis (kcal/mol) |
| --- | --- | --- |
| C-S | COC(=O)c1ccc[c]n1 + sulfanyl radical, [SH] | 85.1 |
| S-H | COC(=O)c1cccc([S])n1 + hydrogen atom, [H] | 86.8 |
| C-O | methyl radical, [CH3] + [O]C(=O)c1cccc(S)n1 | 87.7 |
| C-H | [CH2]OC(=O)c1cccc(S)n1 + hydrogen atom, [H] | 99.2 |
| C-C | CO[C]=O + Sc1ccc[c]n1 | 100.7 |
| C-O | methoxy radical, C[O] + O=[C]c1cccc(S)n1 | 100.7 |
| C-H | COC(=O)c1c[c]cc(S)n1 + hydrogen atom, [H] | 112.6 |
| C-H | COC(=O)c1cc[c]c(S)n1 + hydrogen atom, [H] | 113.8 |
| C-H | COC(=O)c1[c]ccc(S)n1 + hydrogen atom, [H] | 115.6 |

C#Cc1ccccc1O

| bond | radicals formed | enthalpy of homolysis (kcal/mol) |
| --- | --- | --- |
| O-H | C#Cc1ccccc1[O] + hydrogen atom, [H] | 90.1 |
| C-H | C#Cc1cc[c]cc1O + hydrogen atom, [H] | 112.8 |
| C-H | C#Cc1[c]cccc1O + hydrogen atom, [H] | 113.8 |
| C-H | C#Cc1c[c]ccc1O + hydrogen atom, [H] | 113.9 |
| C-H | C#Cc1ccc[c]c1O + hydrogen atom, [H] | 115.0 |
| C-O | C#Cc1[c]cccc1 + hydroxyl radical, [OH] | 115.3 |
| C-H | [C]#Cc1ccccc1O + hydrogen atom, [H] | 126.8 |
| C-C | [C]#C + Oc1[c]cccc1 | 142.8 |